# Electron affinities of radicals, calculated (gas phase, 298.15 K, from a machine-learned potential, ±2 kJ/mol)

radical: anion; electron affinity (kJ/mol)
[NH]c1ncc(C2CC2)cn1: [NH-]c1ncc(C2CC2)cn1; 222
[C]#Cc1c[nH]cn1: [C-]#Cc1c[nH]cn1; 275
C#CC1=C[N]C=N1: C#Cc1c[n-]cn1; 281
[O]C(=O)c1ccc2cc(F)oc2c1: O=C([O-])c1ccc2cc(F)oc2c1; 360